# Computed bond strengths (isolated molecules, 298.15 K, some bonds left out, ±0.7 kcal/mol)

## CC(=O)c1ccsn1

{"bond": "C-H", "radicals_formed": "CC(=O)c1[c]csn1 + hydrogen atom ([H])", "bond_dissociation_enthalpy_kcal_per_mol": 118.1}
{"bond": "C-H", "radicals_formed": "CC(=O)c1c[c]sn1 + hydrogen atom ([H])", "bond_dissociation_enthalpy_kcal_per_mol": 117.3}
{"bond": "C-C", "radicals_formed": "acetyl radical (C[C]=O) + [c]1ccsn1", "bond_dissociation_enthalpy_kcal_per_mol": 97.2}
{"bond": "C-H", "radicals_formed": "[CH2]C(=O)c1ccsn1 + hydrogen atom ([H])", "bond_dissociation_enthalpy_kcal_per_mol": 95.8}
{"bond": "C-C", "radicals_formed": "methyl radical ([CH3]) + O=[C]c1ccsn1", "bond_dissociation_enthalpy_kcal_per_mol": 88.9}

## CC(=O)c1cnc(C#CCCc2ncn[nH]2)c(C)c1

{"bond": "C-C", "radicals_formed": "CC(=O)c1cn[c]c(C)c1 + [C]#CCCc1ncn[nH]1", "bond_dissociation_enthalpy_kcal_per_mol": 138.0}
{"bond": "C-H", "radicals_formed": "CC(=O)c1cnc(C#CCCc2n[c]n[nH]2)c(C)c1 + hydrogen atom ([H])", "bond_dissociation_enthalpy_kcal_per_mol": 118.2}
{"bond": "C-C", "radicals_formed": "[CH2]CC#Cc1ncc(C(C)=O)cc1C + [c]1ncn[nH]1", "bond_dissociation_enthalpy_kcal_per_mol": 117.0}
{"bond": "C-H", "radicals_formed": "CC(=O)c1[c]c(C)c(C#CCCc2ncn[nH]2)nc1 + hydrogen atom ([H])", "bond_dissociation_enthalpy_kcal_per_mol": 112.6}
{"bond": "N-H", "radicals_formed": "CC(=O)c1cnc(C#CCCC2=NC=N[N]2)c(C)c1 + hydrogen atom ([H])", "bond_dissociation_enthalpy_kcal_per_mol": 110.7}
{"bond": "C-H", "radicals_formed": "CC(=O)c1[c]nc(C#CCCc2ncn[nH]2)c(C)c1 + hydrogen atom ([H])", "bond_dissociation_enthalpy_kcal_per_mol": 108.0}
{"bond": "C-C", "radicals_formed": "CC(=O)c1c[c]c(C#CCCc2ncn[nH]2)nc1 + methyl radical ([CH3])", "bond_dissociation_enthalpy_kcal_per_mol": 106.4}
{"bond": "C-C", "radicals_formed": "acetyl radical (C[C]=O) + Cc1c[c]cnc1C#CCCc1ncn[nH]1", "bond_dissociation_enthalpy_kcal_per_mol": 98.7}
{"bond": "C-H", "radicals_formed": "[CH2]C(=O)c1cnc(C#CCCc2ncn[nH]2)c(C)c1 + hydrogen atom ([H])", "bond_dissociation_enthalpy_kcal_per_mol": 96.5}
{"bond": "C-H", "radicals_formed": "CC(=O)c1cnc(C#CC[CH]c2ncn[nH]2)c(C)c1 + hydrogen atom ([H])", "bond_dissociation_enthalpy_kcal_per_mol": 91.8}
{"bond": "C-H", "radicals_formed": "[CH2]c1cc(C(C)=O)cnc1C#CCCc1ncn[nH]1 + hydrogen atom ([H])", "bond_dissociation_enthalpy_kcal_per_mol": 90.4}
{"bond": "C-H", "radicals_formed": "CC(=O)c1cnc(C#C[CH]Cc2ncn[nH]2)c(C)c1 + hydrogen atom ([H])", "bond_dissociation_enthalpy_kcal_per_mol": 88.1}
{"bond": "C-C", "radicals_formed": "methyl radical ([CH3]) + Cc1cc([C]=O)cnc1C#CCCc1ncn[nH]1", "bond_dissociation_enthalpy_kcal_per_mol": 86.2}
{"bond": "C-C", "radicals_formed": "[CH2]C#Cc1ncc(C(C)=O)cc1C + [CH2]c1ncn[nH]1", "bond_dissociation_enthalpy_kcal_per_mol": 70.9}

## CC(=O)c1cnc(CCO)c(SC2CCCCC2O)n1

{"bond": "C-H", "radicals_formed": "CC(=O)c1[c]nc(CCO)c(SC2CCCCC2O)n1 + hydrogen atom ([H])", "bond_dissociation_enthalpy_kcal_per_mol": 110.6}
{"bond": "O-H", "radicals_formed": "CC(=O)c1cnc(CC[O])c(SC2CCCCC2O)n1 + hydrogen atom ([H])", "bond_dissociation_enthalpy_kcal_per_mol": 108.2}
{"bond": "O-H", "radicals_formed": "CC(=O)c1cnc(CCO)c(SC2CCCCC2[O])n1 + hydrogen atom ([H])", "bond_dissociation_enthalpy_kcal_per_mol": 106.9}
{"bond": "C-C", "radicals_formed": "CC(=O)c1cn[c]c(SC2CCCCC2O)n1 + [CH2]CO", "bond_dissociation_enthalpy_kcal_per_mol": 103.5}
{"bond": "C-H", "radicals_formed": "CC(=O)c1cnc(CCO)c(SC2CCC[CH]C2O)n1 + hydrogen atom ([H])", "bond_dissociation_enthalpy_kcal_per_mol": 100.8}
{"bond": "C-H", "radicals_formed": "CC(=O)c1cnc(CCO)c(SC2[CH]CCCC2O)n1 + hydrogen atom ([H])", "bond_dissociation_enthalpy_kcal_per_mol": 100.1}
{"bond": "C-H", "radicals_formed": "CC(=O)c1cnc(CCO)c(SC2CC[CH]CC2O)n1 + hydrogen atom ([H])", "bond_dissociation_enthalpy_kcal_per_mol": 99.8}
{"bond": "C-H", "radicals_formed": "CC(=O)c1cnc(CCO)c(SC2C[CH]CCC2O)n1 + hydrogen atom ([H])", "bond_dissociation_enthalpy_kcal_per_mol": 99.0}
{"bond": "C-O", "radicals_formed": "CC(=O)c1cnc(CCO)c(SC2[CH]CCCC2)n1 + hydroxyl radical ([OH])", "bond_dissociation_enthalpy_kcal_per_mol": 97.4}
{"bond": "C-O", "radicals_formed": "[CH2]Cc1ncc(C(C)=O)nc1SC1CCCCC1O + hydroxyl radical ([OH])", "bond_dissociation_enthalpy_kcal_per_mol": 96.8}
{"bond": "C-H", "radicals_formed": "CC(=O)c1cnc(CCO)c(S[C]2CCCCC2O)n1 + hydrogen atom ([H])", "bond_dissociation_enthalpy_kcal_per_mol": 96.7}
{"bond": "C-H", "radicals_formed": "[CH2]C(=O)c1cnc(CCO)c(SC2CCCCC2O)n1 + hydrogen atom ([H])", "bond_dissociation_enthalpy_kcal_per_mol": 95.8}
{"bond": "C-H", "radicals_formed": "CC(=O)c1cnc(C[CH]O)c(SC2CCCCC2O)n1 + hydrogen atom ([H])", "bond_dissociation_enthalpy_kcal_per_mol": 95.1}
{"bond": "C-C", "radicals_formed": "acetyl radical (C[C]=O) + OCCc1nc[c]nc1SC1CCCCC1O", "bond_dissociation_enthalpy_kcal_per_mol": 94.6}
{"bond": "C-H", "radicals_formed": "CC(=O)c1cnc(CCO)c(SC2CCCC[C]2O)n1 + hydrogen atom ([H])", "bond_dissociation_enthalpy_kcal_per_mol": 94.0}
{"bond": "C-C", "radicals_formed": "methyl radical ([CH3]) + O=[C]c1cnc(CCO)c(SC2CCCCC2O)n1", "bond_dissociation_enthalpy_kcal_per_mol": 88.7}
{"bond": "C-H", "radicals_formed": "CC(=O)c1cnc([CH]CO)c(SC2CCCCC2O)n1 + hydrogen atom ([H])", "bond_dissociation_enthalpy_kcal_per_mol": 88.0}
{"bond": "C-S", "radicals_formed": "CC(=O)c1cnc(CCO)[c]n1 + OC1CCCCC1[S]", "bond_dissociation_enthalpy_kcal_per_mol": 85.9}
{"bond": "C-S", "radicals_formed": "CC(=O)c1cnc(CCO)c([S])n1 + OC1[CH]CCCC1", "bond_dissociation_enthalpy_kcal_per_mol": 77.4}
{"bond": "C-C", "radicals_formed": "[CH2]c1ncc(C(C)=O)nc1SC1CCCCC1O + [CH2]O", "bond_dissociation_enthalpy_kcal_per_mol": 76.3}